## Deprotonation enthalpy by substituent (computed, gas phase, 298.15 K, machine-learned potential, ±2 kJ/mol)

substituent: molecule, product, deprotonation enthalpy (kJ/mol)
nitro: CS(=O)(=O)CC(N)C[N+](=O)[O-], CS(=O)(=O)CC(N)[CH-][N+](=O)[O-], 1419
formyl: CS(=O)(=O)CC(N)CC=O, CS(=O)(=O)CC(N)[CH-]C=O, 1451
acetyl: CC(=O)CC(N)CS(C)(=O)=O, CC(=O)[CH-]C(N)CS(C)(=O)=O, 1467
carboxy: CS(=O)(=O)CC(N)CC(=O)O, CS(=O)(=O)CC(N)[CH-]C(=O)O, 1472
cyano: CS(=O)(=O)CC(N)CC#N, CS(=O)(=O)CC(N)[CH-]C#N, 1490
methoxycarbonyl: COC(=O)CC(N)CS(C)(=O)=O, COC(=O)[CH-]C(N)CS(C)(=O)=O, 1492
carbamoyl: CS(=O)(=O)CC(N)CC(N)=O, CS(=O)(=O)CC(N)[CH-]C(N)=O, 1505